# Computed conformers (isolated molecules, atoms numbered as in the SMILES, hydrogens last, from a machine-learned potential, ±0.1 kcal/mol)

## N#CC/C=C/[C@H]1C[C@@H]1C#N

conformer: shape, ΔE (kcal/mol)
- 1: C2-C3-C4-C5 0°; C4-C5-C6-C7 23°, 0.00
- 2: C2-C3-C4-C5 -2°; C4-C5-C6-C7 -97°, 0.14
- 3: C2-C3-C4-C5 122°; C4-C5-C6-C7 23°, 0.50
- 4: C2-C3-C4-C5 -125°; C4-C5-C6-C7 22°, 0.75
- 5: C2-C3-C4-C5 -121°; C4-C5-C6-C7 -96°, 0.83

## N#CC/C=C\[C@H]1C[C@@H]1C#N

- 1: C2-C3-C4-C5 -125°; C4-C5-C6-C7 150°, 0.00
- 2: C2-C3-C4-C5 104°; C4-C5-C6-C7 -125°, 0.65
- 3: C2-C3-C4-C5 128°; C4-C5-C6-C7 53°, 1.55